Distorted molecules: calculated positions (bohr) and forces (hartree/bohr, ±0.00018); atoms in the order of the SMILES, hydrogens last

CC(=O)O[C@H](O)CC(=O)CCF

Energy above the relaxed shape: 0.0137 hartree

23
positions, forces
C 1.541 6.337 2.544 0.0220 0.0111 -0.0252
C 0.148 4.096 3.375 -0.0290 -0.0198 0.0491
O -1.354 4.018 5.155 0.0117 0.0111 -0.0191
O 0.771 2.001 2.187 0.0151 -0.0136 -0.0259
C -0.642 -0.259 2.788 -0.0345 0.0238 0.0099
O -0.128 -1.049 5.219 -0.0078 0.0119 0.0168
C 0.055 -2.261 0.966 0.0515 0.0053 -0.0067
C -0.719 -1.746 -1.715 0.0015 0.0179 -0.0027
O -2.237 -0.100 -2.199 -0.0008 -0.0050 -0.0024
C 0.607 -3.220 -3.782 0.0264 -0.0195 0.0366
C -0.895 -3.516 -6.062 -0.0371 -0.0048 -0.0240
F -2.948 -5.169 -5.596 0.0087 0.0063 0.0033
H 0.987 6.755 0.533 0.0077 -0.0009 0.0208
H 1.158 7.917 3.793 -0.0026 -0.0002 -0.0029
H 3.624 5.922 2.587 -0.0209 0.0034 -0.0029
H -2.669 0.269 2.500 0.0150 -0.0034 0.0066
H -0.839 0.235 6.397 0.0092 -0.0163 -0.0214
H -0.727 -3.998 1.539 -0.0136 -0.0228 0.0093
H 2.179 -2.565 1.123 -0.0232 0.0034 -0.0066
H 2.417 -2.257 -4.192 -0.0080 -0.0015 0.0014
H 1.154 -5.107 -2.959 -0.0046 0.0157 -0.0109
H -1.755 -1.740 -6.671 0.0036 -0.0009 0.0018
H 0.090 -4.365 -7.621 0.0096 -0.0014 -0.0049

C#C[C@H](C=C)C[C@@H](C=C)C(=C)C

Energy above the relaxed shape: 0.0138 hartree

28
positions, forces
C 1.085 5.543 -2.246 0.0108 -0.0362 0.0308
C 1.573 3.822 -0.770 -0.0104 0.0312 -0.0299
C 2.092 1.704 0.930 -0.0021 0.0126 -0.0234
C 4.694 1.776 1.902 0.0398 0.0145 -0.0030
C 6.592 3.366 1.281 -0.0156 0.0023 -0.0071
C 1.484 -0.802 -0.357 0.0037 -0.0044 0.0060
C -1.287 -1.067 -1.158 0.0066 -0.0284 0.0206
C -1.602 -3.617 -2.397 -0.0178 0.0106 -0.0355
C -2.509 -3.849 -4.793 0.0087 0.0103 0.0250
C -3.028 -0.824 1.077 -0.0079 0.0123 0.0018
C -4.694 1.097 1.183 -0.0146 -0.0259 0.0400
C -2.749 -2.691 3.182 -0.0075 0.0317 0.0432
H 0.703 7.033 -3.500 -0.0020 0.0070 -0.0056
H 0.817 1.934 2.452 -0.0154 0.0003 0.0224
H 5.167 0.315 3.196 0.0006 -0.0132 0.0116
H 6.292 4.915 -0.054 -0.0013 -0.0060 0.0040
H 8.500 3.234 2.028 -0.0064 -0.0049 0.0029
H 2.067 -2.330 0.957 -0.0057 0.0053 -0.0089
H 2.621 -0.950 -2.043 0.0068 -0.0026 -0.0049
H -1.784 0.381 -2.446 -0.0013 0.0144 -0.0167
H -1.155 -5.293 -1.332 0.0028 -0.0026 0.0028
H -2.751 -5.677 -5.630 -0.0007 -0.0052 -0.0037
H -3.040 -2.190 -5.914 0.0034 -0.0074 0.0058
H -6.020 1.224 2.878 0.0201 0.0013 -0.0267
H -4.947 2.375 -0.330 -0.0002 0.0127 -0.0115
H -4.145 -2.234 4.754 0.0140 -0.0064 -0.0216
H -0.889 -2.527 4.147 -0.0073 -0.0035 -0.0102
H -3.050 -4.591 2.644 -0.0011 -0.0201 -0.0082

N[C@H]1C[C@@H]1/C=C\Cc1ccccc1

Energy above the relaxed shape: 0.0146 hartree

28
positions, forces
N 1.628 -6.043 5.327 0.0026 -0.0496 0.0044
C 1.094 -3.508 5.693 0.0077 0.0366 -0.0138
C 3.099 -1.605 4.744 0.0008 -0.0484 -0.0066
C 0.711 -2.021 3.315 -0.0247 0.0260 0.0033
C -1.194 0.065 3.342 0.0199 -0.0193 -0.0111
C -2.587 0.819 1.404 -0.0263 0.0143 -0.0044
C -2.721 -0.304 -1.186 -0.0052 0.0321 -0.0058
C -1.446 1.396 -3.143 0.0060 -0.0222 0.0296
C -2.719 2.181 -5.238 -0.0034 0.0142 -0.0169
C -1.501 3.703 -7.003 -0.0353 0.0025 -0.0374
C 0.957 4.347 -6.716 0.0352 0.0169 -0.0088
C 2.299 3.524 -4.628 -0.0019 -0.0117 0.0219
C 1.085 2.030 -2.799 0.0157 0.0133 -0.0068
H 0.043 -7.175 5.289 0.0100 0.0121 -0.0017
H 2.707 -6.725 6.756 0.0007 -0.0007 -0.0024
H -0.032 -2.945 7.287 -0.0025 0.0055 0.0060
H 3.378 0.017 5.813 0.0015 0.0282 0.0138
H 4.795 -2.470 3.947 -0.0062 0.0033 0.0045
H 0.819 -3.045 1.588 0.0043 -0.0087 -0.0075
H -1.280 1.097 5.048 -0.0032 0.0105 0.0180
H -3.886 2.417 1.708 0.0085 -0.0061 -0.0007
H -1.833 -2.071 -1.166 0.0122 -0.0290 -0.0037
H -4.670 -0.535 -1.807 -0.0017 -0.0028 0.0047
H -4.664 1.710 -5.529 -0.0074 -0.0041 0.0006
H -2.477 4.336 -8.790 0.0076 -0.0083 0.0255
H 1.935 5.519 -8.121 -0.0071 -0.0059 0.0059
H 4.257 4.027 -4.343 0.0005 0.0010 -0.0023
H 2.139 1.458 -1.104 -0.0081 0.0003 -0.0084

O=[N+]([O-])C#CCC(F)(F)F

Energy above the relaxed shape: 0.0563 hartree

12
positions, forces
O -1.968 -2.802 -6.013 0.0005 0.0003 0.0012
N -0.019 -2.869 -4.774 -0.0001 -0.0013 -0.0025
O 2.020 -3.707 -5.466 -0.0004 0.0005 0.0008
C -0.132 -1.893 -2.318 -0.0002 0.0010 0.0020
C -0.225 -1.057 -0.212 0.0011 0.0031 -0.0025
C -0.328 -0.040 2.343 -0.0013 0.0051 0.0191
C 0.314 2.750 2.405 0.0033 0.0284 0.0275
F 0.183 3.845 5.492 0.0038 -0.0346 -0.0949
F -1.303 4.106 1.035 0.0126 -0.0047 0.0260
F 2.630 3.190 1.528 -0.0191 0.0027 0.0221
H 1.014 -1.014 3.559 -0.0005 -0.0002 0.0005
H -2.214 -0.260 3.133 0.0003 -0.0004 0.0006